Bond dissociation enthalpy by substituent, computed (isolated molecules, 298.15 K, ±0.02 eV)

{"substituent": "vinyl", "molecule": "C=CCNc1cccc(C=C)c1", "product": "[CH2]C=C + C=Cc1cccc([NH])c1", "bond_dissociation_enthalpy_ev": 2.542}
{"substituent": "ethynyl", "molecule": "C#CCNc1cccc(C=C)c1", "product": "C#C[CH2] + C=Cc1cccc([NH])c1", "bond_dissociation_enthalpy_ev": 2.611}
{"substituent": "phenyl", "molecule": "C=Cc1cccc(NCc2ccccc2)c1", "product": "C=Cc1cccc([NH])c1 + [CH2]c1ccccc1", "bond_dissociation_enthalpy_ev": 2.672}
{"substituent": "cyano", "molecule": "C=Cc1cccc(NCC#N)c1", "product": "C=Cc1cccc([NH])c1 + [CH2]C#N", "bond_dissociation_enthalpy_ev": 2.751}
{"substituent": "methylthio", "molecule": "C=Cc1cccc(NCSC)c1", "product": "C=Cc1cccc([NH])c1 + [CH2]SC", "bond_dissociation_enthalpy_ev": 2.860}
{"substituent": "mercapto", "molecule": "C=Cc1cccc(NCS)c1", "product": "C=Cc1cccc([NH])c1 + [CH2]S", "bond_dissociation_enthalpy_ev": 2.965}
{"substituent": "acetyl", "molecule": "C=Cc1cccc(NCC(C)=O)c1", "product": "C=Cc1cccc([NH])c1 + [CH2]C(C)=O", "bond_dissociation_enthalpy_ev": 2.979}
{"substituent": "amino", "molecule": "C=Cc1cccc(NCN)c1", "product": "C=Cc1cccc([NH])c1 + [CH2]N", "bond_dissociation_enthalpy_ev": 3.006}
{"substituent": "methoxycarbonyl", "molecule": "C=Cc1cccc(NCC(=O)OC)c1", "product": "C=Cc1cccc([NH])c1 + [CH2]C(=O)OC", "bond_dissociation_enthalpy_ev": 3.020}
{"substituent": "acetamido", "molecule": "C=Cc1cccc(NCNC(C)=O)c1", "product": "C=Cc1cccc([NH])c1 + [CH2]NC(C)=O", "bond_dissociation_enthalpy_ev": 3.063}
{"substituent": "ethyl", "molecule": "C=Cc1cccc(NCCC)c1", "product": "C=Cc1cccc([NH])c1 + [CH2]CC", "bond_dissociation_enthalpy_ev": 3.172}
{"substituent": "trifluoromethyl", "molecule": "C=Cc1cccc(NCC(F)(F)F)c1", "product": "C=Cc1cccc([NH])c1 + [CH2]C(F)(F)F", "bond_dissociation_enthalpy_ev": 3.197}
{"substituent": "isopropyl", "molecule": "C=Cc1cccc(NCC(C)C)c1", "product": "C=Cc1cccc([NH])c1 + [CH2]C(C)C", "bond_dissociation_enthalpy_ev": 3.199}
{"substituent": "methoxy", "molecule": "C=Cc1cccc(NCOC)c1", "product": "C=Cc1cccc([NH])c1 + [CH2]OC", "bond_dissociation_enthalpy_ev": 3.219}
{"substituent": "hydroxy", "molecule": "C=Cc1cccc(NCO)c1", "product": "C=Cc1cccc([NH])c1 + [CH2]O", "bond_dissociation_enthalpy_ev": 3.240}
{"substituent": "chloro", "molecule": "C=Cc1cccc(NCCl)c1", "product": "C=Cc1cccc([NH])c1 + [CH2]Cl", "bond_dissociation_enthalpy_ev": 3.249}
{"substituent": "aminomethyl", "molecule": "C=Cc1cccc(NCCN)c1", "product": "C=Cc1cccc([NH])c1 + [CH2]CN", "bond_dissociation_enthalpy_ev": 3.273}
{"substituent": "nitro", "molecule": "C=Cc1cccc(NC[N+](=O)[O-])c1", "product": "C=Cc1cccc([NH])c1 + [CH2][N+](=O)[O-]", "bond_dissociation_enthalpy_ev": 3.305}
{"substituent": "methylsulfonyl", "molecule": "C=Cc1cccc(NCS(C)(=O)=O)c1", "product": "C=Cc1cccc([NH])c1 + [CH2]S(C)(=O)=O", "bond_dissociation_enthalpy_ev": 3.320}
{"substituent": "bromo", "molecule": "C=Cc1cccc(NCBr)c1", "product": "C=Cc1cccc([NH])c1 + [CH2]Br", "bond_dissociation_enthalpy_ev": 3.324}

{"substituent": "methylthio", "molecule": "CSCCCCCC(C)(C)C", "product": "CSC[CH]CCCC(C)(C)C + [H]", "bond_dissociation_enthalpy_ev": 4.223}
{"substituent": "mercapto", "molecule": "CC(C)(C)CCCCCS", "product": "CC(C)(C)CCC[CH]CS + [H]", "bond_dissociation_enthalpy_ev": 4.241}
{"substituent": "chloro", "molecule": "CC(C)(C)CCCCCCl", "product": "CC(C)(C)CCC[CH]CCl + [H]", "bond_dissociation_enthalpy_ev": 4.245}
{"substituent": "hydroxymethyl", "molecule": "CC(C)(C)CCCCCCO", "product": "CC(C)(C)CCC[CH]CCO + [H]", "bond_dissociation_enthalpy_ev": 4.261}
{"substituent": "ethyl", "molecule": "CCCCCCCC(C)(C)C", "product": "CCC[CH]CCCC(C)(C)C + [H]", "bond_dissociation_enthalpy_ev": 4.263}
{"substituent": "aminomethyl", "molecule": "CC(C)(C)CCCCCCN", "product": "CC(C)(C)CCC[CH]CCN + [H]", "bond_dissociation_enthalpy_ev": 4.265}
{"substituent": "tert-butyl", "molecule": "CC(C)(C)CCCCCC(C)(C)C", "product": "CC(C)(C)C[CH]CCCC(C)(C)C + [H]", "bond_dissociation_enthalpy_ev": 4.267}
{"substituent": "isopropyl", "molecule": "CC(C)CCCCCC(C)(C)C", "product": "CC(C)C[CH]CCCC(C)(C)C + [H]", "bond_dissociation_enthalpy_ev": 4.273}
{"substituent": "methyl", "molecule": "CCCCCCC(C)(C)C", "product": "CC[CH]CCCC(C)(C)C + [H]", "bond_dissociation_enthalpy_ev": 4.288}
{"substituent": "cyclopropyl", "molecule": "CC(C)(C)CCCCCC1CC1", "product": "CC(C)(C)CCC[CH]CC1CC1 + [H]", "bond_dissociation_enthalpy_ev": 4.291}
{"substituent": "nitro", "molecule": "CC(C)(C)CCCCC[N+](=O)[O-]", "product": "CC(C)(C)CCC[CH]C[N+](=O)[O-] + [H]", "bond_dissociation_enthalpy_ev": 4.291}
{"substituent": "benzyl", "molecule": "CC(C)(C)CCCCCCc1ccccc1", "product": "CC(C)(C)CCC[CH]CCc1ccccc1 + [H]", "bond_dissociation_enthalpy_ev": 4.294}
{"substituent": "amino", "molecule": "CC(C)(C)CCCCCN", "product": "CC(C)(C)CCC[CH]CN + [H]", "bond_dissociation_enthalpy_ev": 4.295}
{"substituent": "acetamido", "molecule": "CC(=O)NCCCCCC(C)(C)C", "product": "CC(=O)NC[CH]CCCC(C)(C)C + [H]", "bond_dissociation_enthalpy_ev": 4.297}
{"substituent": "carbamoyl", "molecule": "CC(C)(C)CCCCCC(N)=O", "product": "CC(C)(C)CCC[CH]CC(N)=O + [H]", "bond_dissociation_enthalpy_ev": 4.301}
{"substituent": "hydroxy", "molecule": "CC(C)(C)CCCCCO", "product": "CC(C)(C)CCC[CH]CO + [H]", "bond_dissociation_enthalpy_ev": 4.309}
{"substituent": "carboxy", "molecule": "CC(C)(C)CCCCCC(=O)O", "product": "CC(C)(C)CCC[CH]CC(=O)O + [H]", "bond_dissociation_enthalpy_ev": 4.327}
{"substituent": "acetoxy", "molecule": "CC(=O)OCCCCCC(C)(C)C", "product": "CC(=O)OC[CH]CCCC(C)(C)C + [H]", "bond_dissociation_enthalpy_ev": 4.334}
{"substituent": "trifluoromethyl", "molecule": "CC(C)(C)CCCCCC(F)(F)F", "product": "CC(C)(C)CCC[CH]CC(F)(F)F + [H]", "bond_dissociation_enthalpy_ev": 4.335}
{"substituent": "cyano", "molecule": "CC(C)(C)CCCCCC#N", "product": "CC(C)(C)CCC[CH]CC#N + [H]", "bond_dissociation_enthalpy_ev": 4.360}